**Reaction energies, computed (gas phase, 298.15 K, from a machine-learned potential, ±0.02 eV)**

reaction: reaction enthalpy (eV), Gibbs energy of reaction (eV)
CC(=O)OC(=S)CS + C → CC(=O)OC(C)=S + CS: 0.106, -0.004
CC(=O)OC(=S)CS + O → CC(=O)O + OC(=S)CS: -0.440, -0.507
CC(=O)OC(=S)CS + ClCl → CC(=O)OC(=S)C(S)Cl + Cl: -1.056, -1.038
CC(=O)OC(=S)CS + C → CC(=O)OC=S + CCS: 0.195, 0.086
CC(=O)OC(=S)CS + ClCl → O=C(CCl)OC(=S)CS + Cl: -0.967, -0.928